Conformers (calculated, gas phase, atoms numbered as in the SMILES, hydrogens last, machine-learned potential, ±0.1 kcal/mol)

O=C(O)/C=C/C=C\C=C\c1ccc([N+](=O)[O-])cc1

conformer,shape,ΔE (kcal/mol)
1,O1-C2-O3-H19 0°; O1-C2-C4-C5 0°; C4-C5-C6-C7 -180°; C6-C7-C8-C9 178°; C8-C9-C10-C11 -5°,0.00
2,O1-C2-O3-H19 0°; O1-C2-C4-C5 180°; C4-C5-C6-C7 180°; C6-C7-C8-C9 180°; C8-C9-C10-C11 0°,0.51
3,O1-C2-O3-H19 0°; O1-C2-C4-C5 -1°; C4-C5-C6-C7 -172°; C6-C7-C8-C9 38°; C8-C9-C10-C11 -165°,3.43

O=C(O)/C=C/C=C/C=C/c1ccccc1

conformer,shape,ΔE (kcal/mol)
1,O1-C2-O3-H16 0°; O1-C2-C4-C5 0°; C4-C5-C6-C7 -180°; C6-C7-C8-C9 -179°; C8-C9-C10-C11 2°,0.00
2,O1-C2-O3-H16 0°; O1-C2-C4-C5 -180°; C4-C5-C6-C7 180°; C6-C7-C8-C9 -179°; C8-C9-C10-C11 3°,0.36
3,O1-C2-O3-H16 0°; O1-C2-C4-C5 1°; C4-C5-C6-C7 -180°; C6-C7-C8-C9 25°; C8-C9-C10-C11 -170°,3.34
4,O1-C2-O3-H16 0°; O1-C2-C4-C5 -1°; C4-C5-C6-C7 180°; C6-C7-C8-C9 12°; C8-C9-C10-C11 177°,3.44

O=C(O)/C=C/C=C/C=C\c1ccccc1

conformer,shape,ΔE (kcal/mol)
1,O1-C2-O3-H16 0°; O1-C2-C4-C5 1°; C4-C5-C6-C7 180°; C6-C7-C8-C9 176°; C8-C9-C10-C11 142°,0.00
2,O1-C2-O3-H16 0°; O1-C2-C4-C5 -180°; C4-C5-C6-C7 180°; C6-C7-C8-C9 177°; C8-C9-C10-C11 141°,0.34
3,O1-C2-O3-H16 0°; O1-C2-C4-C5 0°; C4-C5-C6-C7 18°; C6-C7-C8-C9 -175°; C8-C9-C10-C11 -142°,3.07
4,O1-C2-O3-H16 0°; O1-C2-C4-C5 179°; C4-C5-C6-C7 18°; C6-C7-C8-C9 -174°; C8-C9-C10-C11 -141°,3.43
5,O1-C2-O3-H16 0°; O1-C2-C4-C5 1°; C4-C5-C6-C7 178°; C6-C7-C8-C9 34°; C8-C9-C10-C11 45°,3.96

O=C(O)/C=C/C=C\C=C/c1ccccc1

conformer,shape,ΔE (kcal/mol)
1,O1-C2-O3-H16 0°; O1-C2-C4-C5 -1°; C4-C5-C6-C7 -179°; C6-C7-C8-C9 -174°; C8-C9-C10-C11 -142°,0.00
2,O1-C2-O3-H16 0°; O1-C2-C4-C5 -180°; C4-C5-C6-C7 179°; C6-C7-C8-C9 174°; C8-C9-C10-C11 142°,0.39
3,O1-C2-O3-H16 0°; O1-C2-C4-C5 1°; C4-C5-C6-C7 -168°; C6-C7-C8-C9 49°; C8-C9-C10-C11 -134°,2.65
4,O1-C2-O3-H16 0°; O1-C2-C4-C5 -177°; C4-C5-C6-C7 -171°; C6-C7-C8-C9 49°; C8-C9-C10-C11 -140°,3.05